## Reaction energies (calculated, isolated molecules, 298.15 K, ±0.03 eV)

reaction	type	ΔH (eV)
c1ncc(C2CO2)o1 + chlorine, ClCl -> ClC1OC1c1cnco1 + hydrogen chloride, Cl	chlorination of a saturated carbon	-1.304
CCNc1nnc[nH]1 + chlorine, ClCl -> ClCCNc1nnc[nH]1 + hydrogen chloride, Cl	chlorination of a saturated carbon	-1.316
C=CC1CNCC1Br + hydrogen chloride, Cl -> C=CC1CNCC1Cl + hydrogen bromide, Br	exchange of bromine for chlorine	0.083
C=C(CO)n1ccnc1 + nitric acid, O[N+](=O)[O-] -> C=C(CO)n1cnc([N+](=O)[O-])c1 + water, O	nitration of the aromatic ring with nitric acid	-1.218
C=CCC(C=C)N=C=O + 1,3-butadiene, C=CC=C -> C=CCC(N=C=O)C1CC=CCC1	Diels-Alder reaction with 1,3-butadiene	-1.758
CNC(=O)CS(C)(=O)=O + water, O -> methylamine, CN + CS(=O)(=O)CC(=O)O	hydrolysis of the C(=O)-N bond	0.464
CSCN=CCN + hydrogen, [H][H] -> CSCNCCN	hydrogenation of the C=N bond	-0.946
OCC1=NOCC1 + chlorine, ClCl -> OCC1=NOCC1Cl + hydrogen chloride, Cl	chlorination of a saturated carbon	-1.223